**Conformers of C1CC[C@H]2CCCSC[C@@H]2CC1 (calculated, gas phase, atoms numbered as in the SMILES, hydrogens last, machine-learned potential, ±0.1 kcal/mol)**

conformer,shape,relative energy (kcal/mol)
1,differs in other angles,0.00
2,differs in other angles,1.12
3,differs in other angles,1.47
4,differs in other angles,3.22
5,differs in other angles,3.45